Calculated bond lengths and angles (isolated molecules, atoms numbered as in the SMILES, hydrogens last):

**COC(=O)/C=C/C=C/C=C/c1ccc(C#N)cc1**

bond: length (Å)
C1-O2: 1.431
O2-C3: 1.345
C3=O4: 1.207
C3-C5: 1.474
C5=C6: 1.343
C6-C7: 1.441
C7=C8: 1.350
C8-C9: 1.440
C9=C10: 1.348
C10-C11: 1.460
C11:C12: 1.400
C12:C13: 1.386
C13:C14: 1.394
C14-C15: 1.433
C15#N16: 1.158
C14:C17: 1.398
C17:C18: 1.383
C18:C11: 1.402

angle: value (degrees)
C1-O2-C3: 114.2
O2-C3-O4: 123.4
O2-C3-C5: 110.9
O4-C3-C5: 125.6
C3-C5-C6: 120.1
C5-C6-C7: 124.0
C6-C7-C8: 122.6
C7-C8-C9: 123.8
C8-C9-C10: 122.7
C9-C10-C11: 126.6
C10-C11-C12: 118.6
C10-C11-C18: 123.1
C12-C11-C18: 118.3
C11-C12-C13: 121.3

**CO[C@@H]1CCC(=O)[C@H](N)C1**

bond: length (Å)
C1-O2: 1.411
O2-C3: 1.414
C3-C4: 1.517
C4-C5: 1.530
C5-C6: 1.510
C6=O7: 1.211
C6-C8: 1.527
C8-N9: 1.448
C8-C10: 1.529
C10-C3: 1.525

angle: value (degrees)
C1-O2-C3: 113.4
O2-C3-C4: 107.1
O2-C3-C10: 112.1
C4-C3-C10: 110.6
C3-C4-C5: 111.0
C4-C5-C6: 110.7
C5-C6-O7: 123.0
C5-C6-C8: 115.0
O7-C6-C8: 121.9
C6-C8-N9: 114.8
C6-C8-C10: 109.4
N9-C8-C10: 110.4
C8-C10-C3: 112.0

**CC(C)C[C@@H](O)[C@H](O)C(=O)O**

bond: length (Å)
C1-C2: 1.525
C2-C3: 1.524
C2-C4: 1.529
C4-C5: 1.517
C5-O6: 1.436
C5-C7: 1.529
C7-O8: 1.398
C7-C9: 1.525
C9=O10: 1.203
C9-O11: 1.331

angle: value (degrees)
C1-C2-C3: 110.4
C1-C2-C4: 112.4
C3-C2-C4: 109.5
C2-C4-C5: 114.8
C4-C5-O6: 112.5
C4-C5-C7: 113.0
O6-C5-C7: 105.1
C5-C7-O8: 109.5
C5-C7-C9: 112.9
O8-C7-C9: 109.6
C7-C9-O10: 121.0
C7-C9-O11: 116.5
O10-C9-O11: 122.4

**Fc1ccc2cccc(Br)c2c1**

bond: length (Å)
F1-C2: 1.342
C2:C3: 1.404
C3:C4: 1.369
C4:C5: 1.417
C5:C6: 1.415
C6:C7: 1.369
C7:C8: 1.411
C8:C9: 1.370
C9-Br10: 1.891
C9:C11: 1.420
C11:C12: 1.416
C12:C2: 1.363
C11:C5: 1.423

angle: value (degrees)
F1-C2-C3: 117.5
F1-C2-C12: 119.3
C3-C2-C12: 123.2
C2-C3-C4: 118.4
C3-C4-C5: 121.2
C4-C5-C6: 121.0
C4-C5-C11: 119.0
C6-C5-C11: 120.0
C5-C6-C7: 120.6
C6-C7-C8: 120.2
C7-C8-C9: 119.9
C8-C9-Br10: 118.2
C8-C9-C11: 122.0
Br10-C9-C11: 119.9

**C#CC(=O)c1nscc1CN**

bond: length (Å)
C1#C2: 1.206
C2-C3: 1.451
C3=O4: 1.217
C3-C5: 1.483
C5:N6: 1.325
N6:S7: 1.630
S7:C8: 1.699
C8:C9: 1.371
C9-C10: 1.508
C10-N11: 1.457
C9:C5: 1.430

angle: value (degrees)
C1-C2-C3: 177.9
C2-C3-O4: 121.3
C2-C3-C5: 116.8
O4-C3-C5: 121.8
C3-C5-N6: 118.1
C3-C5-C9: 125.0
N6-C5-C9: 116.9
C5-N6-S7: 109.2
N6-S7-C8: 95.5
S7-C8-C9: 110.0
C8-C9-C10: 124.3
C8-C9-C5: 108.4
C10-C9-C5: 127.3
C9-C10-N11: 115.5

**COC(=O)[C@H]1CC[C@@H](Oc2ccccc2)CC1**

bond: length (Å)
C1-O2: 1.431
O2-C3: 1.346
C3=O4: 1.205
C3-C5: 1.507
C5-C6: 1.523
C6-C7: 1.525
C7-C8: 1.520
C8-O9: 1.429
O9-C10: 1.361
C10:C11: 1.393
C11:C12: 1.395
C12:C13: 1.387
C13:C14: 1.394
C14:C15: 1.385
C8-C16: 1.525
C16-C17: 1.524
C17-C5: 1.535
C15:C10: 1.397

angle: value (degrees)
C1-O2-C3: 114.4
O2-C3-O4: 123.1
O2-C3-C5: 111.1
O4-C3-C5: 125.8
C3-C5-C6: 111.4
C3-C5-C17: 109.5
C6-C5-C17: 110.5
C5-C6-C7: 110.7
C6-C7-C8: 112.0
C7-C8-O9: 105.9
C7-C8-C16: 111.0
O9-C8-C16: 110.8
C8-O9-C10: 119.1
O9-C10-C11: 125.1